## Conformers, computed (isolated molecules, atoms numbered as in the SMILES, hydrogens last, from a machine-learned potential, ±0.004 eV)

### CN(C[P@](C)[C@H]1CC[C@]2([Si](C)(C)C)SOC[C@@H]12)[C@H]1CCCCNC1

conformer,shape,energy above the lowest (eV)
1,C1-N2-C3-P4 -167°; N2-C3-P4-C5 -169°; C3-P4-C6-C7 157°; C8-C9-Si10-C11 -78°; C1-N2-C18-C19 -52°,0.000
2,C1-N2-C3-P4 -76°; N2-C3-P4-C5 -81°; C3-P4-C6-C7 159°; C8-C9-Si10-C11 37°; C1-N2-C18-C19 -52°,0.013
3,C1-N2-C3-P4 -78°; N2-C3-P4-C5 -79°; C3-P4-C6-C7 158°; C8-C9-Si10-C11 -77°; C1-N2-C18-C19 168°,0.032
4,C1-N2-C3-P4 77°; N2-C3-P4-C5 177°; C3-P4-C6-C7 151°; C8-C9-Si10-C11 38°; C1-N2-C18-C19 76°,0.050
5,C1-N2-C3-P4 -122°; N2-C3-P4-C5 52°; C3-P4-C6-C7 162°; C8-C9-Si10-C11 38°; C1-N2-C18-C19 -56°,0.079

### CN(C[P@](C)[C@H]1CC[C@@]2([Si](C)(C)C)SOC[C@@H]12)[C@H]1CCCCNC1

conformer,shape,energy above the lowest (eV)
1,C1-N2-C3-P4 82°; N2-C3-P4-C5 174°; C3-P4-C6-C7 77°; C8-C9-Si10-C11 179°; C1-N2-C18-C19 -74°,0.000
2,C1-N2-C3-P4 -71°; N2-C3-P4-C5 73°; C3-P4-C6-C7 176°; C8-C9-Si10-C11 -172°; C1-N2-C18-C19 76°,0.065
3,C1-N2-C3-P4 -70°; N2-C3-P4-C5 -99°; C3-P4-C6-C7 167°; C8-C9-Si10-C11 -51°; C1-N2-C18-C19 -81°,0.079
4,C1-N2-C3-P4 -77°; N2-C3-P4-C5 -77°; C3-P4-C6-C7 66°; C8-C9-Si10-C11 -51°; C1-N2-C18-C19 -51°,0.110
5,C1-N2-C3-P4 152°; N2-C3-P4-C5 -81°; C3-P4-C6-C7 166°; C8-C9-Si10-C11 -52°; C1-N2-C18-C19 76°,0.140

### CN(C[P@](C)[C@@H]1CC[C@]2([Si](C)(C)C)SOC[C@H]12)[C@H]1CCCCNC1

conformer,shape,energy above the lowest (eV)
1,C1-N2-C3-P4 74°; N2-C3-P4-C5 174°; C3-P4-C6-C7 -82°; C8-C9-Si10-C11 62°; C1-N2-C18-C19 69°,0.000
2,C1-N2-C3-P4 -179°; N2-C3-P4-C5 168°; C3-P4-C6-C7 -79°; C8-C9-Si10-C11 -58°; C1-N2-C18-C19 -67°,0.010
3,C1-N2-C3-P4 -77°; N2-C3-P4-C5 -73°; C3-P4-C6-C7 -74°; C8-C9-Si10-C11 -58°; C1-N2-C18-C19 -54°,0.031
4,C1-N2-C3-P4 75°; N2-C3-P4-C5 179°; C3-P4-C6-C7 -81°; C8-C9-Si10-C11 -178°; C1-N2-C18-C19 -158°,0.078
5,C1-N2-C3-P4 -158°; N2-C3-P4-C5 -179°; C3-P4-C6-C7 -73°; C8-C9-Si10-C11 -68°; C1-N2-C18-C19 -45°,0.116